Calculated conformers (isolated molecules, atoms numbered as in the SMILES, hydrogens last, ±0.004 eV)

C(=N\[C@@H]1CCCNC1)/c1n[nH]c2c1CCN2:

{"conformer": "1", "shape": "C1-N2-C3-C4 -118°; N2-C1-C9-N10 179°; N2 on C3 equatorial", "relative_energy_ev": 0.000}
{"conformer": "2", "shape": "C1-N2-C3-C4 -125°; N2-C1-C9-N10 -179°; N2 on C3 axial", "relative_energy_ev": 0.108}
{"conformer": "3", "shape": "C1-N2-C3-C4 -27°; N2-C1-C9-N10 180°; N2 on C3 axial", "relative_energy_ev": 0.125}
{"conformer": "4", "shape": "C1-N2-C3-C4 61°; N2-C1-C9-N10 -179°; N2 on C3 equatorial", "relative_energy_ev": 0.131}
{"conformer": "5", "shape": "C1-N2-C3-C4 118°; N2-C1-C9-N10 178°; N2 on C3 axial", "relative_energy_ev": 0.131}

C(=N\[C@@H]1CCCO1)/c1cccc2csnc12:

{"conformer": "1", "shape": "C1-N2-C3-C4 116°; N2-C1-C8-C9 -5°", "relative_energy_ev": 0.000}
{"conformer": "2", "shape": "C1-N2-C3-C4 118°; N2-C1-C8-C9 -6°", "relative_energy_ev": 0.039}
{"conformer": "3", "shape": "C1-N2-C3-C4 120°; N2-C1-C8-C9 -1°", "relative_energy_ev": 0.041}
{"conformer": "4", "shape": "C1-N2-C3-C4 -120°; N2-C1-C8-C9 1°", "relative_energy_ev": 0.076}

C(=N\[C@@H]1CCCOC1)/c1cc[nH]n1:

{"conformer": "1", "shape": "C1-N2-C3-C4 -118°; N2-C1-C9-C10 0°; N2 on C3 equatorial", "relative_energy_ev": 0.000}
{"conformer": "2", "shape": "C1-N2-C3-C4 -3°; N2-C1-C9-C10 0°; N2 on C3 equatorial", "relative_energy_ev": 0.082}
{"conformer": "3", "shape": "C1-N2-C3-C4 -118°; N2-C1-C9-C10 180°; N2 on C3 equatorial", "relative_energy_ev": 0.177}
{"conformer": "4", "shape": "C1-N2-C3-C4 -129°; N2-C1-C9-C10 1°", "relative_energy_ev": 0.223}
{"conformer": "5", "shape": "C1-N2-C3-C4 -112°; N2-C1-C9-C10 0°", "relative_energy_ev": 0.259}

C(=N/[C@@H]1CCCOC1)/c1ccon1:

{"conformer": "1", "shape": "C1-N2-C3-C4 -148°; N2-C1-C9-C10 -18°; N2 on C3 equatorial", "relative_energy_ev": 0.000}
{"conformer": "2", "shape": "C1-N2-C3-C4 -93°; N2-C1-C9-C10 15°; N2 on C3 equatorial", "relative_energy_ev": 0.000}
{"conformer": "3", "shape": "C1-N2-C3-C4 -146°; N2-C1-C9-C10 160°; N2 on C3 equatorial", "relative_energy_ev": 0.037}
{"conformer": "4", "shape": "C1-N2-C3-C4 -90°; N2-C1-C9-C10 -167°; N2 on C3 axial", "relative_energy_ev": 0.089}

C(=N/[C@@H]1CCCS1)/c1ccc2ccccc2c1:

{"conformer": "1", "shape": "C1-N2-C3-C4 -146°; N2-C1-C8-C9 -40°", "relative_energy_ev": 0.000}
{"conformer": "2", "shape": "C1-N2-C3-C4 -145°; N2-C1-C8-C9 143°", "relative_energy_ev": 0.028}
{"conformer": "3", "shape": "C1-N2-C3-C4 -144°; N2-C1-C8-C9 -37°", "relative_energy_ev": 0.044}
{"conformer": "4", "shape": "C1-N2-C3-C4 -121°; N2-C1-C8-C9 -134°", "relative_energy_ev": 0.079}
{"conformer": "5", "shape": "C1-N2-C3-C4 -174°; N2-C1-C8-C9 -119°", "relative_energy_ev": 0.094}

C(=N\[C@@H]1CCCS1)/c1ccc2ccccc2c1:

{"conformer": "1", "shape": "C1-N2-C3-C4 117°; N2-C1-C8-C9 -1°", "relative_energy_ev": 0.000}
{"conformer": "2", "shape": "C1-N2-C3-C4 -138°; N2-C1-C8-C9 1°", "relative_energy_ev": 0.030}
{"conformer": "3", "shape": "C1-N2-C3-C4 117°; N2-C1-C8-C9 179°", "relative_energy_ev": 0.043}
{"conformer": "4", "shape": "C1-N2-C3-C4 -137°; N2-C1-C8-C9 -177°", "relative_energy_ev": 0.072}
{"conformer": "5", "shape": "C1-N2-C3-C4 -134°; N2-C1-C8-C9 2°", "relative_energy_ev": 0.077}